## Calculated deprotonation enthalpies (gas phase, 298.15 K, ±2 kJ/mol)

### O=C(O)c1cc(B(O)O)no1

| ion formed | atom | deprotonation enthalpy (kJ/mol) |
| --- | --- | --- |
| O=C([O-])c1cc(B(O)O)no1 | O | 1377.7 |
| O=C(O)c1cc(B([O-])O)no1 | O | 1444.9 |

### O=C(O)c1cc(CCO)on1

| ion formed | atom | deprotonation enthalpy (kJ/mol) |
| --- | --- | --- |
| O=C([O-])c1cc(CCO)on1 | O | 1392.6 |
| O=C(O)c1cc(CC[O-])on1 | O | 1498.8 |

### O=C(O)c1cc(Cc2ccccc2)no1

| ion formed | atom | deprotonation enthalpy (kJ/mol) |
| --- | --- | --- |
| O=C([O-])c1cc(Cc2ccccc2)no1 | O | 1385.7 |

### O=C(O)c1cc(O)on1

| ion formed | atom | deprotonation enthalpy (kJ/mol) |
| --- | --- | --- |
| O=C(O)c1cc([O-])on1 | O | 1317.7 |
| O=C([O-])c1cc(O)on1 | O | 1402.7 |

### O=C(O)c1cc(S)no1

| ion formed | atom | deprotonation enthalpy (kJ/mol) |
| --- | --- | --- |
| O=C(O)c1cc([S-])no1 | S | 1358.4 |
| O=C([O-])c1cc(S)no1 | O | 1373.5 |

### O=C(O)c1ccno1

| ion formed | atom | deprotonation enthalpy (kJ/mol) |
| --- | --- | --- |
| O=C([O-])c1ccno1 | O | 1384.3 |

### O=Cc1cc(C(=O)O)on1

| ion formed | atom | deprotonation enthalpy (kJ/mol) |
| --- | --- | --- |
| O=Cc1cc(C(=O)[O-])on1 | O | 1359.2 |